Calculated bond lengths and angles (gas phase, atoms numbered as in the SMILES, hydrogens last)

CC(=O)N[C@H]1CC[C@@H]1[S@](C)=O

bond: length (Å)
- C1-C2: 1.509
- C2=O3: 1.220
- C2-N4: 1.360
- N4-C5: 1.439
- C5-C6: 1.543
- C6-C7: 1.546
- C7-C8: 1.543
- C8-S9: 1.799
- S9-C10: 1.795
- S9=O11: 1.487
- C8-C5: 1.543
- C1-H12: 1.086
- C1-H13: 1.088
- C1-H14: 1.089
- N4-H15: 1.003
- C5-H16: 1.090
- C6-H17: 1.086
- C6-H18: 1.087
- C7-H19: 1.090
- C7-H20: 1.086
- C8-H21: 1.088
- C10-H22: 1.087
- C10-H23: 1.089
- C10-H24: 1.088

angle: value (degrees)
- C1-C2-O3: 122.0
- C1-C2-N4: 115.5
- O3-C2-N4: 122.5
- C2-N4-C5: 123.7
- N4-C5-C6: 121.1
- N4-C5-C8: 119.8
- C6-C5-C8: 88.4
- C5-C6-C7: 88.0
- C6-C7-C8: 88.3
- C7-C8-S9: 118.3
- C7-C8-C5: 88.1
- S9-C8-C5: 113.6
- C8-S9-C10: 96.1
- C8-S9-O11: 106.2

CC(C)(C)COC(=O)/C=C/CF

bond: length (Å)
- C1-C2: 1.526
- C2-C3: 1.527
- C2-C4: 1.526
- C2-C5: 1.519
- C5-O6: 1.437
- O6-C7: 1.342
- C7=O8: 1.207
- C7-C9: 1.479
- C9=C10: 1.331
- C10-C11: 1.485
- C11-F12: 1.381
- C1-H13: 1.090
- C1-H14: 1.091
- C1-H15: 1.089
- C3-H16: 1.091
- C3-H17: 1.091
- C3-H18: 1.090
- C4-H19: 1.091
- C4-H20: 1.090
- C4-H21: 1.089
- C5-H22: 1.091
- C5-H23: 1.091
- C9-H24: 1.079
- C10-H25: 1.084
- C11-H26: 1.091
- C11-H27: 1.091

angle: value (degrees)
- C1-C2-C3: 109.7
- C1-C2-C4: 110.1
- C1-C2-C5: 110.1
- C3-C2-C4: 109.7
- C3-C2-C5: 107.1
- C4-C2-C5: 110.2
- C2-C5-O6: 108.8
- C5-O6-C7: 115.1
- O6-C7-O8: 123.8
- O6-C7-C9: 110.7
- O8-C7-C9: 125.5
- C7-C9-C10: 119.7
- C9-C10-C11: 124.5
- C10-C11-F12: 111.5

CSc1nnn(CN)c1Cl

bond: length (Å)
- C1-S2: 1.801
- S2-C3: 1.741
- C3:N4: 1.359
- N4:N5: 1.311
- N5:N6: 1.336
- N6-C7: 1.465
- C7-N8: 1.431
- N6:C9: 1.352
- C9-Cl10: 1.696
- C9:C3: 1.375
- C1-H11: 1.085
- C1-H12: 1.085
- C1-H13: 1.087
- C7-H14: 1.086
- C7-H15: 1.087
- N8-H16: 1.010
- N8-H17: 1.010

angle: value (degrees)
- C1-S2-C3: 98.9
- S2-C3-N4: 125.0
- S2-C3-C9: 127.5
- N4-C3-C9: 107.5
- C3-N4-N5: 109.1
- N4-N5-N6: 108.0
- N5-N6-C7: 120.6
- N5-N6-C9: 110.1
- C7-N6-C9: 129.1
- N6-C7-N8: 115.2
- N6-C9-Cl10: 123.2
- N6-C9-C3: 105.3
- Cl10-C9-C3: 131.4

C#CC/C=C/[C@H](O)CF

bond: length (Å)
- C1#C2: 1.205
- C2-C3: 1.460
- C3-C4: 1.504
- C4=C5: 1.329
- C5-C6: 1.495
- C6-O7: 1.413
- C6-C8: 1.512
- C8-F9: 1.393
- C1-H10: 1.061
- C3-H11: 1.092
- C3-H12: 1.092
- C4-H13: 1.082
- C5-H14: 1.084
- C6-H15: 1.097
- O7-H16: 0.960
- C8-H17: 1.089
- C8-H18: 1.089

angle: value (degrees)
- C1-C2-C3: 179.4
- C2-C3-C4: 114.6
- C3-C4-C5: 124.9
- C4-C5-C6: 123.8
- C5-C6-O7: 110.0
- C5-C6-C8: 109.8
- O7-C6-C8: 110.1
- C6-C8-F9: 108.5

Nc1ccc(CCn2nncc2Cl)c(NO)c1C(F)(F)F

bond: length (Å)
- N1-C2: 1.384
- C2:C3: 1.400
- C3:C4: 1.378
- C4:C5: 1.395
- C5-C6: 1.509
- C6-C7: 1.531
- C7-N8: 1.451
- N8:N9: 1.343
- N9:N10: 1.305
- N10:C11: 1.354
- C11:C12: 1.373
- C12-Cl13: 1.698
- C5:C14: 1.394
- C14-N15: 1.441
- N15-O16: 1.445
- C14:C17: 1.409
- C17-C18: 1.508
- C18-F19: 1.332
- C18-F20: 1.358
- C18-F21: 1.332
- C17:C2: 1.407
- C12:N8: 1.347
- N1-H22: 1.003
- N1-H23: 1.004
- C3-H24: 1.082
- C4-H25: 1.083
- C6-H26: 1.090
- C6-H27: 1.090
- C7-H28: 1.085
- C7-H29: 1.089
- C11-H30: 1.074
- N15-H31: 1.011
- O16-H32: 0.971

angle: value (degrees)
- N1-C2-C3: 118.0
- N1-C2-C17: 123.4
- C3-C2-C17: 118.4
- C2-C3-C4: 121.1
- C3-C4-C5: 121.4
- C4-C5-C6: 119.3
- C4-C5-C14: 118.2
- C6-C5-C14: 122.5
- C5-C6-C7: 115.1
- C6-C7-N8: 112.5
- C7-N8-N9: 120.2
- C7-N8-C12: 130.1
- N9-N8-C12: 109.5
- N8-N9-N10: 108.4